Calculated positions (Å) and forces (eV/Å, ±0.009), a distorted molecule. Atoms in the order of the SMILES, hydrogens last

C=C[C@H](S/C=C/CC(=O)O)[S@@](C)=O

Energy above the relaxed shape: 4.53 eV

atom x y z Fx Fy Fz
C1 3.56 0.15 -1.18 1.99 0.91 1.05
C2 2.52 0.57 -1.89 -2.14 -6.20 11.99
C3 1.03 0.12 -1.45 1.82 2.07 1.14
S4 1.06 -0.59 0.42 -2.18 1.15 -2.21
C5 -0.74 -0.15 0.85 2.59 -2.12 -4.98
C6 -1.04 0.19 2.05 7.52 -0.22 -1.30
C7 -2.33 0.39 2.27 -5.71 3.08 4.40
C8 -2.50 1.69 3.06 -4.06 -2.90 -2.33
O9 -1.65 2.33 3.45 6.07 3.98 2.47
O10 -3.76 2.03 3.26 -2.47 2.43 1.20
S11 0.15 -0.81 -2.82 3.72 1.42 0.57
C12 1.07 -2.30 -2.58 2.21 1.42 -8.62
O13 -1.14 -1.05 -2.27 -3.87 -0.73 0.92
H14 4.59 0.45 -1.49 -0.81 -0.43 0.03
H15 3.53 -0.26 -0.12 -0.38 0.43 -1.62
H16 2.43 0.81 -2.74 0.09 4.05 -11.46
H17 0.55 1.15 -1.40 -0.20 -1.47 0.14
H18 -1.41 -0.34 -0.05 0.74 0.25 1.43
H19 -0.12 0.43 2.63 -1.63 -0.25 0.52
H20 -3.04 0.41 1.50 -0.58 -0.32 -1.46
H21 -2.65 -0.28 3.01 -1.15 -1.59 1.10
H22 -3.79 2.96 3.74 0.40 -2.88 -1.39
H23 0.96 -2.62 -1.70 -0.80 -2.56 6.97
H24 0.69 -3.00 -3.36 -0.06 0.34 0.77
H25 2.15 -2.16 -2.89 -1.10 0.15 0.67

Bond to hydrogen, length, relaxed length, force on H away from its neighbour:
C1–H14 1.12 1.08 -0.87
C1–H15 1.14 1.08 -1.66
C2–H16 0.89 1.09 12.06
C3–H17 1.14 1.09 -1.24
C5–H18 1.14 1.08 -1.61
C6–H19 1.11 1.08 -1.13
C7–H20 1.05 1.09 1.46
C7–H21 1.05 1.09 2.14
O10–H22 1.05 0.96 -3.21
C12–H23 0.94 1.09 7.47
C12–H24 1.11 1.09 -0.73
C12–H25 1.13 1.08 -1.21